Distorted molecules: calculated positions (Å), relaxed positions (Å), forces (meV/Å, ±9) and work on the way back, half of force times distance (meV); atoms in the order of the SMILES, hydrogens last

Oc1ccc(-c2ccc(F)cc2)[nH]1

atom x y z x0 y0 z0 Fx Fy Fz work
O1 3.434 -0.536 2.155 3.522 -0.291 2.193 5826 4228 -701 761
C2 2.269 -0.658 1.741 2.301 -0.695 1.767 -1519 -11705 6376 275
C3 1.504 -1.809 2.010 1.514 -1.777 2.057 -3941 8232 -6278 -36
C4 0.238 -1.438 1.385 0.322 -1.615 1.289 -3198 -11828 4090 716
C5 0.265 -0.452 0.626 0.429 -0.453 0.565 6289 4274 -651 533
C6 -0.528 0.145 -0.272 -0.481 0.173 -0.386 -1094 3993 -7104 435
C7 0.033 1.219 -1.528 -0.013 1.019 -1.396 -7950 -4401 4049 890
C8 -0.940 1.727 -2.326 -0.886 1.611 -2.302 4756 -3478 4089 379
C9 -2.132 1.183 -2.204 -2.235 1.334 -2.197 -7809 2275 -1521 569
F10 -2.997 1.771 -3.115 -3.087 1.899 -3.071 -187 305 -1138 3
C11 -2.881 0.645 -1.221 -2.738 0.496 -1.218 9378 -3449 1696 930
C12 -1.826 -0.191 -0.446 -1.857 -0.075 -0.312 -5310 470 4596 417
N13 1.697 -0.126 0.834 1.666 0.094 0.862 -2695 13721 -8337 1434
H14 3.800 -0.960 2.896 3.818 -0.898 2.874 -509 -1109 1162 -52
H15 1.689 -2.411 2.661 1.763 -2.588 2.718 1821 -7211 7185 910
H16 -0.628 -2.284 1.176 -0.506 -2.303 1.247 1988 2279 1193 142
H17 0.955 1.302 -1.339 1.048 1.201 -1.501 7030 1646 333 217
H18 -0.620 2.393 -2.951 -0.530 2.262 -3.087 773 3677 -4092 72
H19 -3.813 0.339 -1.131 -3.801 0.311 -1.167 -4201 -727 -227 -11
H20 -2.377 -0.796 0.636 -2.238 -0.709 0.475 1730 1482 -3522 468
H21 2.013 0.962 0.880 1.990 1.004 0.589 -1177 -2674 -1199 132

Sum of the work: 9187 meV. Energy above the relaxed shape: 9807 meV

N[C@@H](Cl)C(=O)NCc1cccs1

atom x y z x0 y0 z0 Fx Fy Fz work
N1 -0.337 2.478 -3.373 -0.337 2.478 -3.373 11 -10 2 0
C2 0.288 2.088 -2.190 0.288 2.088 -2.190 17 -9 -2 0
Cl3 0.854 3.492 -1.098 0.854 3.492 -1.098 2 5 1 0
C4 -0.694 1.307 -1.321 -0.694 1.307 -1.321 26 21 6 0
O5 -1.894 1.429 -1.470 -1.894 1.429 -1.470 -30 -4 -5 0
N6 -0.120 0.494 -0.407 -0.120 0.494 -0.407 7 -12 3 0
C7 -0.930 -0.165 0.604 -0.930 -0.165 0.604 0 -7 -22 0
C8 -0.179 -1.286 1.243 -0.179 -1.286 1.243 -34 88 36 0
C9 0.140 -1.424 2.564 0.140 -1.424 2.564 -641 1765 1818 0
C10 0.853 -2.624 2.842 0.853 -2.624 2.842 -7 44 91 0
C11 1.064 -3.369 1.719 1.064 -3.369 1.719 12 -25 -12 0
S12 0.400 -2.625 0.327 0.400 -2.625 0.327 -13 15 17 0
H13 0.191 3.149 -3.906 0.191 3.149 -3.906 -2 2 -8 0
H14 -1.285 2.783 -3.204 -1.285 2.783 -3.204 -10 0 3 0
H15 1.213 1.550 -2.371 1.213 1.550 -2.371 -15 7 2 0
H16 0.861 0.609 -0.219 0.861 0.609 -0.219 3 1 2 0
H17 -1.233 0.540 1.381 -1.233 0.540 1.381 -2 2 12 0
H18 -1.836 -0.512 0.111 -1.836 -0.512 0.111 -10 -5 -4 0
H19 -0.158 -0.617 3.384 -0.131 -0.691 3.309 701 -1907 -1943 153
H20 1.194 -2.914 3.823 1.194 -2.914 3.823 -3 -1 -2 0
H21 1.579 -4.311 1.633 1.579 -4.311 1.633 -12 26 6 0

Sum of the work: 153 meV. Energy above the relaxed shape: 168 meV

C=CCC(=O)OCC=O

atom x y z x0 y0 z0 Fx Fy Fz work
C1 -0.945 2.867 -1.673 -0.945 2.867 -1.673 1107 2667 5736 0
C2 -0.818 2.124 -0.576 -0.818 2.124 -0.576 24 110 117 0
C3 -0.937 0.633 -0.578 -0.937 0.633 -0.578 -10 30 -19 0
C4 0.209 -0.041 0.126 0.209 -0.041 0.126 3 10 -9 0
O5 0.935 0.462 0.939 0.935 0.462 0.939 9 8 13 0
O6 0.317 -1.332 -0.266 0.317 -1.332 -0.266 5 -28 -7 0
C7 1.256 -2.085 0.475 1.256 -2.085 0.475 3 8 0 0
C8 0.738 -2.436 1.848 0.738 -2.436 1.848 20 9 1 0
O9 -0.344 -2.113 2.259 -0.344 -2.113 2.259 -22 4 5 0
H10 -0.868 3.942 -1.633 -0.868 3.942 -1.633 22 22 104 0
H11 -1.110 2.470 -2.523 -1.133 2.416 -2.639 -1151 -2768 -5942 433
H12 -0.620 2.589 0.380 -0.620 2.589 0.380 2 -26 18 0
H13 -1.023 0.238 -1.588 -1.023 0.238 -1.588 -3 -25 -13 0
H14 -1.834 0.318 -0.037 -1.834 0.318 -0.037 -4 -7 2 0
H15 1.433 -3.003 -0.084 1.433 -3.003 -0.084 -2 -4 -5 0
H16 2.200 -1.548 0.585 2.200 -1.548 0.585 -4 -3 1 0
H17 1.437 -3.031 2.461 1.437 -3.031 2.461 2 -6 0 0

Sum of the work: 433 meV. Energy above the relaxed shape: 381 meV

OB(O)[C@@H](O)/C=C/[SiH3]

atom x y z x0 y0 z0 Fx Fy Fz work
O1 -1.711 -1.153 -1.482 -1.763 -1.094 -1.542 -2100 -2089 -2407 65
B2 -1.918 -1.133 -0.221 -1.838 -1.158 -0.189 766 -1292 5547 136
O3 -2.669 -2.149 0.426 -2.628 -2.100 0.368 620 1643 -3022 141
C4 -0.974 -0.123 0.806 -1.040 -0.134 0.750 -4139 683 -2336 198
O5 -1.170 -0.551 2.113 -1.161 -0.630 2.088 152 -1336 248 50
C6 0.353 0.061 0.293 0.388 0.016 0.330 2206 -3494 2013 154
C7 0.892 1.029 -0.386 0.874 1.058 -0.361 481 2540 -1769 10
Si8 2.690 1.166 -1.019 2.631 1.143 -0.952 -1824 488 1321 92
H9 -1.147 -0.534 -1.830 -1.128 -0.444 -1.846 2009 2171 -1107 126
H10 -2.493 -2.039 1.330 -2.571 -2.046 1.327 152 127 2057 -9
H11 -1.516 0.838 0.700 -1.534 0.843 0.662 142 99 -104 1
H12 -0.753 0.072 2.676 -0.772 0.006 2.691 464 664 927 -19
H13 1.014 -0.786 0.593 1.032 -0.824 0.581 -296 383 -321 -8
H14 0.180 1.842 -0.565 0.193 1.880 -0.573 304 217 -232 7
H15 3.261 -0.033 -0.527 3.335 -0.068 -0.491 797 -1004 276 52
H16 2.708 1.190 -2.459 2.681 1.212 -2.426 184 282 -599 -9
H17 3.273 2.330 -0.298 3.303 2.344 -0.417 83 -81 -491 30

Sum of the work: 1017 meV. Energy above the relaxed shape: 1050 meV

CP(C)[SiH2]Cc1ccco1

atom x y z x0 y0 z0 Fx Fy Fz work
C1 0.686 -1.212 -1.228 0.726 -1.191 -1.172 2706 -2834 -974 -3
P2 0.008 0.295 -1.839 -0.073 0.321 -1.873 -905 573 -2462 86
C3 1.307 0.824 -3.109 1.250 0.842 -3.061 -5912 3583 -414 191
Si4 0.529 1.695 -0.329 0.419 1.773 -0.244 -54 968 1592 108
C5 -0.660 1.275 1.079 -0.805 1.577 1.180 -1662 13241 -1060 2066
C6 -1.034 0.097 1.401 -0.939 0.165 1.609 831 -8481 5739 348
C7 -1.905 -0.918 1.484 -1.933 -0.755 1.501 -7295 7080 -4517 641
C8 -1.423 -1.964 2.079 -1.419 -1.976 2.050 -3663 -9257 854 36
C9 -0.243 -1.757 2.502 -0.154 -1.705 2.447 741 3372 404 110
O10 0.118 -0.506 2.379 0.160 -0.404 2.184 -933 3027 -3289 455
H11 0.300 -1.524 -0.280 0.126 -1.578 -0.349 -1277 -689 112 126
H12 1.724 -1.155 -0.889 1.739 -1.002 -0.817 460 621 -366 38
H13 0.809 -2.064 -2.064 0.761 -1.953 -1.951 -1031 1709 1931 229
H14 1.256 0.138 -3.864 1.279 0.126 -3.882 203 -1709 -2082 31
H15 2.185 0.911 -2.663 2.238 0.885 -2.601 4101 516 1565 150
H16 0.874 1.892 -3.549 1.008 1.819 -3.475 1410 -2662 1108 233
H17 0.236 3.142 -0.795 0.313 3.147 -0.784 503 -1024 387 19
H18 1.853 1.374 0.304 1.804 1.566 0.242 -7 501 -418 61
H19 -1.901 1.890 0.650 -1.779 1.929 0.841 3360 -1541 946 265
H20 -0.427 2.094 2.111 -0.500 2.207 2.018 -580 -2448 -2840 15
H21 -3.154 -0.636 1.146 -2.907 -0.584 1.079 4114 -1373 762 447
H22 -1.932 -2.966 2.062 -1.925 -2.920 2.140 619 1223 245 40
H23 0.557 -2.143 2.858 0.616 -2.287 2.919 4267 -4393 2776 527

Sum of the work: 6219 meV. Energy above the relaxed shape: 6975 meV